# Conformers (calculated, gas phase, atoms numbered as in the SMILES, hydrogens last, from a machine-learned potential, ±0.004 eV)

## O/N=C(/Cc1ccc(F)cc1)OC(F)(F)F

conformer,shape,relative energy (eV)
1,H17-O1-N2-C3 178°; N2-C3-C4-C5 -107°; C3-C4-C5-C6 -127°; N2-C3-O12-C13 -135°; C3-O12-C13-F14 -77°,0.000
2,H17-O1-N2-C3 179°; N2-C3-C4-C5 -109°; C3-C4-C5-C6 -131°; N2-C3-O12-C13 -137°; C3-O12-C13-F14 166°,0.001
3,H17-O1-N2-C3 179°; N2-C3-C4-C5 -115°; C3-C4-C5-C6 -108°; N2-C3-O12-C13 -109°; C3-O12-C13-F14 -73°,0.010
4,H17-O1-N2-C3 -180°; N2-C3-C4-C5 -116°; C3-C4-C5-C6 -103°; N2-C3-O12-C13 64°; C3-O12-C13-F14 132°,0.016

## OCc1n[nH]c2ncc(C(F)F)c(Cl)c12

conformer,shape,relative energy (eV)
1,H16-O1-C2-C3 1°; O1-C2-C3-N4 0°; C8-C9-C10-F11 -96°; hydrogen bond O1-H···N4 2.08 Å,0.000
2,H16-O1-C2-C3 -73°; O1-C2-C3-N4 -111°; C8-C9-C10-F11 -99°,0.016
3,H16-O1-C2-C3 -2°; O1-C2-C3-N4 0°; C8-C9-C10-F11 -120°; hydrogen bond O1-H···N4 2.08 Å,0.052
4,H16-O1-C2-C3 -73°; O1-C2-C3-N4 -112°; C8-C9-C10-F11 -120°,0.059
5,H16-O1-C2-C3 -171°; O1-C2-C3-N4 -109°; C8-C9-C10-F11 20°,0.060

## COCSSCC(F)(F)F

conformer,shape,relative energy (eV)
1,C1-O2-C3-S4 -71°; O2-C3-S4-S5 -71°; C3-S4-S5-C6 82°; S4-S5-C6-C7 81°; S5-C6-C7-F8 178°,0.000
2,C1-O2-C3-S4 71°; O2-C3-S4-S5 -100°; C3-S4-S5-C6 -97°; S4-S5-C6-C7 86°; S5-C6-C7-F8 177°,0.032
3,C1-O2-C3-S4 69°; O2-C3-S4-S5 70°; C3-S4-S5-C6 100°; S4-S5-C6-C7 -86°; S5-C6-C7-F8 64°,0.042
4,C1-O2-C3-S4 -178°; O2-C3-S4-S5 72°; C3-S4-S5-C6 -85°; S4-S5-C6-C7 -87°; S5-C6-C7-F8 60°,0.069
5,C1-O2-C3-S4 -78°; O2-C3-S4-S5 154°; C3-S4-S5-C6 -98°; S4-S5-C6-C7 90°; S5-C6-C7-F8 -63°,0.093

## CSc1ccc(C2CC2)o1

conformer,shape,relative energy (eV)
1,C1-S2-C3-C4 111°; C5-C6-C7-C8 -147°,0.000
2,C1-S2-C3-C4 115°; C5-C6-C7-C8 -89°,0.026
3,C1-S2-C3-C4 112°; C5-C6-C7-C8 -22°,0.028
4,C1-S2-C3-C4 -115°; C5-C6-C7-C8 -94°,0.032
5,C1-S2-C3-C4 -179°; C5-C6-C7-C8 34°,0.173